Reaction thermochemistry (calculated, isolated molecules, 298.15 K, machine-learned potential, ±0.8 kcal/mol)

reaction,type,ΔH (kcal/mol),ΔG (kcal/mol)
CC(=O)c1ccc2c(N(C)C)c[nH]c2c1 + ClCl = CN(C)c1c[nH]c2cc(C(=O)CCl)ccc12 + Cl,chlorination of a saturated carbon,-24.3,-23.5
CC(=O)c1ccc2c(N(C)C)c[nH]c2c1 + O[N+](=O)[O-] = CC(=O)c1cc2[nH]cc(N(C)C)c2cc1[N+](=O)[O-] + O,nitration of the aromatic ring with nitric acid,-25.7,-24.2
CC(=O)c1ccc2c(N(C)C)c[nH]c2c1 + NO = CC(=NO)c1ccc2c(N(C)C)c[nH]c2c1 + O,oxime formation,-8.8,-7.6
CC(=O)c1ccc2c(N(C)C)c[nH]c2c1 + ClCl = CC(=O)c1ccc2c(N(C)CCl)c[nH]c2c1 + Cl,chlorination of a saturated carbon,-33.7,-33.0
CC(=O)c1ccc2c(N(C)C)c[nH]c2c1 + CO = COC(C)(O)c1ccc2c(N(C)C)c[nH]c2c1,addition of methanol to the carbonyl group,-6.2,7.2
CC(=O)c1ccc2c(N(C)C)c[nH]c2c1 + [H][H] = CC(O)c1ccc2c(N(C)C)c[nH]c2c1,hydrogenation of the C=O bond,-11.0,-2.3
CC(=O)c1ccc2c(N(C)C)c[nH]c2c1 + O = CN(C)c1c[nH]c2cc(C(C)(O)O)ccc12,hydration of the carbonyl group,-2.0,9.9
CC(=O)c1ccc2c(N(C)C)c[nH]c2c1 + CN = CN=C(C)c1ccc2c(N(C)C)c[nH]c2c1 + O,imine formation with methylamine,1.4,2.6
CC(=O)c1ccc2c(N)c[nH]c2c1 + NO = CC(=NO)c1ccc2c(N)c[nH]c2c1 + O,oxime formation,-8.8,-7.7
CC(=O)c1ccc2c(N)c[nH]c2c1 + CN = CN=C(C)c1ccc2c(N)c[nH]c2c1 + O,imine formation with methylamine,1.5,2.3
CC(=O)c1ccc2c(N)c[nH]c2c1 + O[N+](=O)[O-] = CC(=O)c1cc2[nH]cc(N)c2cc1[N+](=O)[O-] + O,nitration of the aromatic ring with nitric acid,-25.8,-24.3
CC(=O)c1ccc2c(N)c[nH]c2c1 + O = CC(O)(O)c1ccc2c(N)c[nH]c2c1,hydration of the carbonyl group,-2.0,9.8
CC(=O)c1ccc2c(N)c[nH]c2c1 + C#N = CC(O)(C#N)c1ccc2c(N)c[nH]c2c1,addition of hydrogen cyanide to the carbonyl group,-7.7,3.8
CC(=O)c1ccc2c(N)c[nH]c2c1 + ClCl = Nc1c[nH]c2cc(C(=O)CCl)ccc12 + Cl,chlorination of a saturated carbon,-24.4,-23.6
CC(=O)c1ccc2c(N)c[nH]c2c1 + CO = COC(C)(O)c1ccc2c(N)c[nH]c2c1,addition of methanol to the carbonyl group,-6.2,7.1
CC(=O)c1ccc2c(N)c[nH]c2c1 + ClCl = CC(=O)c1ccc2c(N)c(Cl)[nH]c2c1 + Cl,chlorination of the aromatic ring,-28.7,-28.6
CC(=O)c1ccc2c(S(C)(=O)=O)c[nH]c2c1 + O[N+](=O)[O-] = CC(=O)c1ccc2c(S(C)(=O)=O)c([N+](=O)[O-])[nH]c2c1 + O,nitration of the aromatic ring with nitric acid,-21.6,-19.6
CC(=O)c1ccc2c(S(C)(=O)=O)c[nH]c2c1 + C = CC + CS(=O)(=O)c1c[nH]c2cc(C=O)ccc12,exchange of groups with methane,8.8,7.9
CC(=O)c1ccc2c(S(C)(=O)=O)c[nH]c2c1 + C#N = CC(O)(C#N)c1ccc2c(S(C)(=O)=O)c[nH]c2c1,addition of hydrogen cyanide to the carbonyl group,-7.5,4.0
CC(=O)c1ccc2c(S(C)(=O)=O)c[nH]c2c1 + ClCl = CS(=O)(=O)c1c[nH]c2cc(C(=O)CCl)ccc12 + Cl,chlorination of a saturated carbon,-24.0,-23.2
CC(=O)c1ccc2c(S(C)(=O)=O)c[nH]c2c1 + [H][H] = CC(O)c1ccc2c(S(C)(=O)=O)c[nH]c2c1,hydrogenation of the C=O bond,-11.7,-3.0
CC(=O)c1ccc2c(S(C)(=O)=O)c[nH]c2c1 + CO = COC(C)(O)c1ccc2c(S(C)(=O)=O)c[nH]c2c1,addition of methanol to the carbonyl group,-7.0,6.4
CC(=O)c1ccc2c(S(C)(=O)=O)c[nH]c2c1 + O[N+](=O)[O-] = CC(=O)c1cc([N+](=O)[O-])c2c(S(C)(=O)=O)c[nH]c2c1 + O,nitration of the aromatic ring with nitric acid,-25.0,-23.0
CC(=O)c1ccc2c(S(C)(=O)=O)c[nH]c2c1 + CN = CN=C(C)c1ccc2c(S(C)(=O)=O)c[nH]c2c1 + O,imine formation with methylamine,0.5,1.8
CC(=O)c1ccc2c(S)c[nH]c2c1 + C = CC + O=Cc1ccc2c(S)c[nH]c2c1,exchange of groups with methane,8.5,7.8
CC(=O)c1ccc2c(S)c[nH]c2c1 + C#N = CC(O)(C#N)c1ccc2c(S)c[nH]c2c1,addition of hydrogen cyanide to the carbonyl group,-7.6,3.9
CC(=O)c1ccc2c(S)c[nH]c2c1 + CO = COC(C)(O)c1ccc2c(S)c[nH]c2c1,addition of methanol to the carbonyl group,-6.5,6.8
CC(=O)c1ccc2c(S)c[nH]c2c1 + [H][H] = CC(O)c1ccc2c(S)c[nH]c2c1,hydrogenation of the C=O bond,-11.3,-2.5
CC(=O)c1ccc2c(S)c[nH]c2c1 + O[N+](=O)[O-] = CC(=O)c1cc2[nH]cc(S)c2cc1[N+](=O)[O-] + O,nitration of the aromatic ring with nitric acid,-24.8,-23.4
CC(=O)c1ccc2c(S)c[nH]c2c1 + ClCl = O=C(CCl)c1ccc2c(S)c[nH]c2c1 + Cl,chlorination of a saturated carbon,-24.2,-23.4
CC(=O)c1ccc2c(S)c[nH]c2c1 + O = CC(O)(O)c1ccc2c(S)c[nH]c2c1,hydration of the carbonyl group,-2.3,9.5
CC(=O)c1ccc2c(S)c[nH]c2c1 + ClCl = CC(=O)c1cc2[nH]cc(S)c2cc1Cl + Cl,chlorination of the aromatic ring,-24.4,-23.7
CC(=O)c1ccc2c([N+](=O)[O-])c[nH]c2c1 + C = CC + O=Cc1ccc2c([N+](=O)[O-])c[nH]c2c1,exchange of groups with methane,8.9,8.1
CC(=O)c1ccc2c([N+](=O)[O-])c[nH]c2c1 + CO = COC(C)(O)c1ccc2c([N+](=O)[O-])c[nH]c2c1,addition of methanol to the carbonyl group,-7.2,6.1
CC(=O)c1ccc2c([N+](=O)[O-])c[nH]c2c1 + O[N+](=O)[O-] = CC(=O)c1cc([N+](=O)[O-])c2c([N+](=O)[O-])c[nH]c2c1 + O,nitration of the aromatic ring with nitric acid,-21.6,-20.0
CC(=O)c1ccc2c([N+](=O)[O-])c[nH]c2c1 + O = CC(O)(O)c1ccc2c([N+](=O)[O-])c[nH]c2c1,hydration of the carbonyl group,-2.9,9.0
CC(=O)c1ccc2c([N+](=O)[O-])c[nH]c2c1 + O[N+](=O)[O-] = CC(=O)c1ccc2c([N+](=O)[O-])c[nH]c2c1[N+](=O)[O-] + O,nitration of the aromatic ring with nitric acid,-24.9,-23.3
CC(=O)c1ccc2c([N+](=O)[O-])c[nH]c2c1 + 3 [H][H] = CC(=O)c1ccc2c(N)c[nH]c2c1 + 2 O,reduction of the nitro group with hydrogen,-104.9,-102.4
CC(=O)c1ccc2c([N+](=O)[O-])c[nH]c2c1 + C#N = CC(O)(C#N)c1ccc2c([N+](=O)[O-])c[nH]c2c1,addition of hydrogen cyanide to the carbonyl group,-7.5,4.0
CC(=O)c1ccc2c([N+](=O)[O-])c[nH]c2c1 + CN = CN=C(C)c1ccc2c([N+](=O)[O-])c[nH]c2c1 + O,imine formation with methylamine,0.3,1.6
CC(=O)c1ccc2cc[nH]c2c1 + CN = CN=C(C)c1ccc2cc[nH]c2c1 + O,imine formation with methylamine,1.3,2.5
CC(=O)c1ccc2cc[nH]c2c1 + O[N+](=O)[O-] = CC(=O)c1ccc2c([N+](=O)[O-])c[nH]c2c1 + O,nitration of the aromatic ring with nitric acid,-30.2,-28.7
CC(=O)c1ccc2cc[nH]c2c1 + [H][H] = CC(O)c1ccc2cc[nH]c2c1,hydrogenation of the C=O bond,-11.0,-2.3
CC(=O)c1ccc2cc[nH]c2c1 + ClCl = CC(=O)c1ccc2cc(Cl)[nH]c2c1 + Cl,chlorination of the aromatic ring,-27.4,-27.0
CC(=O)c1ccc2cc[nH]c2c1 + O = CC(O)(O)c1ccc2cc[nH]c2c1,hydration of the carbonyl group,-2.0,9.8
CC(=O)c1ccc2cc[nH]c2c1 + ClCl = CC(=O)c1cc(Cl)c2cc[nH]c2c1 + Cl,chlorination of the aromatic ring,-29.9,-29.4
CC(=O)c1ccc2cc[nH]c2c1 + CO = COC(C)(O)c1ccc2cc[nH]c2c1,addition of methanol to the carbonyl group,-6.2,7.0
CC(=O)c1ccc2cc[nH]c2c1 + ClCl = O=C(CCl)c1ccc2cc[nH]c2c1 + Cl,chlorination of a saturated carbon,-24.3,-23.5